**Calculated conformers of CS/C=C/[C@H](C)O (isolated molecules, atoms numbered as in the SMILES, hydrogens last, from a machine-learned potential, ±0.4 kJ/mol)**

| conformer | shape | energy above the lowest (kJ/mol) |
| --- | --- | --- |
| 1 | C1-S2-C3-C4 149°; C3-C4-C5-C6 -120°; C4-C5-O7-H17 -52° | 0.0 |
| 2 | C1-S2-C3-C4 -148°; C3-C4-C5-C6 130°; C4-C5-O7-H17 68° | 3.5 |
| 3 | C1-S2-C3-C4 173°; C3-C4-C5-C6 109°; C4-C5-O7-H17 -62° | 3.7 |
| 4 | C1-S2-C3-C4 155°; C3-C4-C5-C6 3°; C4-C5-O7-H17 55° | 5.2 |
| 5 | C1-S2-C3-C4 178°; C3-C4-C5-C6 121°; C4-C5-O7-H17 178° | 5.7 |